Calculated deprotonation enthalpy by substituent (isolated molecules, 298.15 K, ±0.5 kcal/mol):

{"substituent": "carboxy", "molecule": "CC(=O)OCC(=O)OCC(=O)O", "product": "CC(=O)O[CH-]C(=O)OCC(=O)O", "deprotonation_enthalpy_kcal_per_mol": 344.9}
{"substituent": "nitro", "molecule": "CC(=O)OCC(=O)OC[N+](=O)[O-]", "product": "CC(=O)O[CH-]C(=O)OC[N+](=O)[O-]", "deprotonation_enthalpy_kcal_per_mol": 349.1}
{"substituent": "methylsulfonyl", "molecule": "CC(=O)OCC(=O)OCS(C)(=O)=O", "product": "CC(=O)O[CH-]C(=O)OCS(C)(=O)=O", "deprotonation_enthalpy_kcal_per_mol": 350.1}
{"substituent": "trifluoromethyl", "molecule": "CC(=O)OCC(=O)OCC(F)(F)F", "product": "CC(=O)O[CH-]C(=O)OCC(F)(F)F", "deprotonation_enthalpy_kcal_per_mol": 354.5}
{"substituent": "carbamoyl", "molecule": "CC(=O)OCC(=O)OCC(N)=O", "product": "CC(=O)O[CH-]C(=O)OCC(N)=O", "deprotonation_enthalpy_kcal_per_mol": 354.6}
{"substituent": "fluoro", "molecule": "CC(=O)OCC(=O)OCF", "product": "CC(=O)O[CH-]C(=O)OCF", "deprotonation_enthalpy_kcal_per_mol": 354.9}
{"substituent": "hydroxy", "molecule": "CC(=O)OCC(=O)OCO", "product": "CC(=O)O[CH-]C(=O)OCO", "deprotonation_enthalpy_kcal_per_mol": 355.7}
{"substituent": "4-pyridyl", "molecule": "CC(=O)OCC(=O)OCc1ccncc1", "product": "CC(=O)O[CH-]C(=O)OCc1ccncc1", "deprotonation_enthalpy_kcal_per_mol": 355.7}
{"substituent": "2-hydroxyethyl", "molecule": "CC(=O)OCC(=O)OCCCO", "product": "CC(=O)O[CH-]C(=O)OCCCO", "deprotonation_enthalpy_kcal_per_mol": 356.5}
{"substituent": "formyl", "molecule": "CC(=O)OCC(=O)OCC=O", "product": "CC(=O)O[CH-]C(=O)OCC=O", "deprotonation_enthalpy_kcal_per_mol": 356.6}
{"substituent": "acetoxy", "molecule": "CC(=O)OCOC(=O)COC(C)=O", "product": "CC(=O)O[CH-]C(=O)OCOC(C)=O", "deprotonation_enthalpy_kcal_per_mol": 357.1}
{"substituent": "hydroxymethyl", "molecule": "CC(=O)OCC(=O)OCCO", "product": "CC(=O)O[CH-]C(=O)OCCO", "deprotonation_enthalpy_kcal_per_mol": 357.2}
{"substituent": "methoxy", "molecule": "COCOC(=O)COC(C)=O", "product": "COCOC(=O)[CH-]OC(C)=O", "deprotonation_enthalpy_kcal_per_mol": 357.7}
{"substituent": "ethynyl", "molecule": "C#CCOC(=O)COC(C)=O", "product": "C#CCOC(=O)[CH-]OC(C)=O", "deprotonation_enthalpy_kcal_per_mol": 359.8}
{"substituent": "methylthio", "molecule": "CSCOC(=O)COC(C)=O", "product": "CSCOC(=O)[CH-]OC(C)=O", "deprotonation_enthalpy_kcal_per_mol": 360.9}
{"substituent": "methoxycarbonyl", "molecule": "COC(=O)COC(=O)COC(C)=O", "product": "COC(=O)COC(=O)[CH-]OC(C)=O", "deprotonation_enthalpy_kcal_per_mol": 361.1}
{"substituent": "aminomethyl", "molecule": "CC(=O)OCC(=O)OCCN", "product": "CC(=O)O[CH-]C(=O)OCCN", "deprotonation_enthalpy_kcal_per_mol": 361.9}
{"substituent": "cyclopropyl", "molecule": "CC(=O)OCC(=O)OCC1CC1", "product": "CC(=O)O[CH-]C(=O)OCC1CC1", "deprotonation_enthalpy_kcal_per_mol": 363.4}
{"substituent": "dimethylamino", "molecule": "CC(=O)OCC(=O)OCN(C)C", "product": "CC(=O)O[CH-]C(=O)OCN(C)C", "deprotonation_enthalpy_kcal_per_mol": 364.0}
{"substituent": "amino", "molecule": "CC(=O)OCC(=O)OCN", "product": "CC(=O)O[CH-]C(=O)OCN", "deprotonation_enthalpy_kcal_per_mol": 364.3}